Computed geometry (gas phase, Å, at the energy minimum)

26
C8H14O4
O 1.7156 -0.8058 -2.2125
C -1.4182 0.0089 1.1647
H 2.2844 -0.6058 0.3376
H 1.6233 1.0280 0.4653
H 0.0889 -1.4627 -0.3704
C -2.7191 0.7709 1.2613
H 2.4905 0.4850 -3.6427
H 1.6573 0.0031 2.7197
H -1.6304 -1.0688 1.1972
H 3.0153 -1.2217 -3.6949
O -0.8978 0.3273 -0.1240
C -0.4238 0.3747 2.2508
C 0.9100 -0.3189 1.9950
H 0.7859 -1.3982 2.1205
C 1.3894 -0.0334 0.5762
H -3.1161 0.5177 -0.5957
O 0.1569 0.7824 -2.5333
O -3.6071 0.4149 0.2247
H -0.2857 1.4586 2.2455
C 2.1779 -0.5510 -3.5438
H -2.4990 1.8433 1.2409
H 1.3877 -0.7539 -4.2617
C 0.2808 -0.3817 -0.4132
C 0.6747 -0.0438 -1.8350
H -3.2139 0.5372 2.2028
H -0.8274 0.0937 3.2249
SMILES: COC(=O)[C@H]1CCC[C@@H](CO)O1

19
C7H10O2
C -1.8408 2.2596 0.2255
C -1.9043 0.8341 -0.2954
H -2.7639 2.7881 -0.0030
H 0.6389 -2.3507 0.5884
H 0.5318 1.4386 0.9294
C 1.5849 -1.8765 0.3415
C 1.6268 -0.4093 0.7567
O 0.9931 -2.3818 -1.9296
H 2.4065 -2.3655 0.8629
H -1.7019 2.2782 1.3058
C 1.8200 -1.9866 -1.1453
H -1.0183 2.8100 -0.2292
C 0.4281 0.4240 0.5681
O 2.6556 0.0661 1.1974
H -2.7621 0.3129 0.1384
H -2.0868 0.8340 -1.3735
H 2.8164 -1.6607 -1.4882
C -0.6881 0.0023 -0.0409
H -0.7359 -1.0166 -0.4091
SMILES: CC/C=C/C(=O)CC=O

29
C9H16O4
H 1.9877 0.3181 2.3284
H -2.0886 0.1190 -2.6885
C -0.3849 -0.5015 -1.4766
C -0.6683 1.1838 1.0340
C -0.1453 -1.6052 -2.4949
C 0.9060 -2.6081 -2.0416
O -0.5021 0.8308 2.3097
H 2.5166 1.4387 3.5821
H -1.0933 -2.1166 -2.6841
C -1.6792 0.2790 0.3500
H 1.7276 2.3978 1.0872
C 0.4508 1.5918 3.0878
C -0.9784 -0.9835 -0.1506
H 0.2718 1.2469 4.1019
H 0.2108 2.6514 3.0109
C -1.4152 0.5352 -1.9369
H 0.1615 -1.1565 -3.4424
C 1.8971 1.3493 2.6902
H -0.2410 -1.3695 0.5501
H 1.8570 -2.1107 -1.8490
O 2.4066 2.2763 1.7617
H -1.7303 -1.7544 -0.3294
H 0.5605 0.0067 -1.2727
H -0.9438 1.4320 -2.3362
H -2.4903 0.0724 1.0454
H 1.0755 -3.3729 -2.7977
H 0.6008 -3.1103 -1.1236
O -2.2090 0.8908 -0.7965
O -0.0604 2.0693 0.4813
SMILES: CC[C@H]1CO[C@H](C(=O)OCCO)C1

29
C9H16O4
O 3.1767 -1.4239 2.5246
C 3.0405 -2.1477 1.3199
O 2.6033 0.8356 -1.4770
C 3.0514 -1.2369 0.1206
H -4.4187 -0.5579 -1.6237
O 1.9056 -0.3820 0.2796
H -2.9663 0.0701 -2.3935
H 3.8866 -2.8297 1.2635
H -4.0645 1.1665 -1.5611
H -0.7143 -0.2416 1.4098
H -0.8253 1.4751 -1.9891
H 2.9671 -1.7913 -0.8138
H -2.4031 -1.0284 -0.2129
C 1.8257 0.6446 -0.5785
H -0.4407 -0.1228 -1.3478
C -1.7372 0.9950 -0.0374
C 0.6010 1.4992 -0.3271
C -0.9437 0.8181 1.2459
C -2.8440 -0.0278 -0.2302
C -0.6171 0.9211 -1.0780
H 0.8479 2.5044 -0.6639
H 2.1213 -2.7409 1.3196
H 3.9496 -0.6237 0.0932
H -2.1627 2.0024 -0.0416
H 2.4898 -0.7519 2.5313
O 0.2547 1.5583 1.0465
H -1.4346 1.2186 2.1299
C -3.6177 0.1727 -1.5259
H -3.5313 0.0247 0.6171
SMILES: CC[C@H]1CO[C@@H](C(=O)OCCO)C1